Computed geometry (isolated molecules, Å, at the energy minimum)

C=CC[C@@H](C=C)c1ccccc1, C12H14

26
C12H14
C 0.1946 0.2169 3.5274
C 0.4496 0.3387 2.2254
C -0.4249 1.0836 1.2666
C -1.0329 0.1683 0.1943
C -1.9966 0.8794 -0.7176
C -2.2947 2.1781 -0.6981
C 0.0467 -0.5163 -0.6208
C 0.8312 0.2205 -1.5094
C 1.8482 -0.3903 -2.2320
C 2.0916 -1.7525 -2.0823
C 1.3118 -2.4964 -1.2057
C 0.2978 -1.8789 -0.4788
H -0.6798 0.6734 3.9735
H 0.8533 -0.3378 4.1799
H 1.3329 -0.1350 1.8114
H -1.2281 1.5775 1.8161
H 0.1586 1.8625 0.7673
H -1.5912 -0.6187 0.7115
H -2.4687 0.2459 -1.4613
H -3.0011 2.5917 -1.4031
H -1.8530 2.8611 0.0136
H 0.6368 1.2777 -1.6395
H 2.4477 0.1941 -2.9160
H 2.8809 -2.2282 -2.6467
H 1.4925 -3.5552 -1.0845
H -0.3032 -2.4600 0.2089

Rotational constants (GHz): 1.219, 0.707, 0.525

CP(C)CC(=N)P(C)C, C6H15NP2

24
C6H15NP2
C -1.1035 -3.1028 -0.3808
P 0.1509 -1.8140 -0.0062
C 0.1517 -1.9102 1.8250
C -0.9503 -0.3303 -0.2059
C -0.3439 0.9224 0.3701
N -0.8987 1.6431 1.2696
P 1.3698 1.3531 -0.1371
C 1.2052 1.2353 -1.9649
C 1.3083 3.1670 0.0925
H -1.3683 -3.0605 -1.4370
H -2.0070 -2.9804 0.2190
H -0.6776 -4.0858 -0.1829
H -0.8601 -1.8822 2.2338
H 0.7229 -1.0757 2.2298
H 0.6360 -2.8348 2.1364
H -1.9203 -0.5143 0.2673
H -1.1128 -0.2010 -1.2793
H -1.8084 1.2543 1.5248
H 2.1108 1.6430 -2.4126
H 1.1304 0.1904 -2.2617
H 0.3458 1.7897 -2.3437
H 2.2324 3.5962 -0.2936
H 1.2332 3.3871 1.1541
H 0.4535 3.6104 -0.4167

Rotational constants (GHz): 2.019, 0.682, 0.614

COC(=O)c1ccc2c(c1)CCS[C@@H]2C(C)(C)CN, C15H21NO2S

40
C15H21NO2S
C 3.1192 5.2730 -0.3050
O 2.1435 4.2296 -0.2310
C 2.5988 3.0873 0.3094
O 3.7343 2.9479 0.6949
C 1.5536 2.0353 0.3755
C 0.2434 2.2553 -0.0440
C -0.6851 1.2310 0.0571
C -0.3338 -0.0273 0.5579
C 0.9774 -0.2338 1.0120
C 1.9032 0.8003 0.9112
C 1.3522 -1.5054 1.7181
C 0.2981 -1.8209 2.7678
S -1.3022 -2.2209 2.0266
C -1.3991 -1.0974 0.5727
C -1.5099 -1.9094 -0.7552
C -0.2312 -2.6695 -1.0846
C -2.6683 -2.9019 -0.6354
C -1.7976 -0.9629 -1.9298
N -3.0318 -0.1971 -1.7515
H 3.4691 5.5341 0.6902
H 3.9669 4.9563 -0.9068
H 2.6123 6.1122 -0.7668
H -0.0424 3.2192 -0.4365
H -1.7058 1.3902 -0.2642
H 2.9151 0.6603 1.2674
H 1.4378 -2.3438 1.0272
H 2.3226 -1.3728 2.1985
H 0.1935 -0.9811 3.4539
H 0.5645 -2.7067 3.3428
H -2.3552 -0.5868 0.6797
H 0.6165 -1.9920 -1.1983
H -0.3551 -3.2139 -2.0218
H -0.0039 -3.3936 -0.3038
H -3.5884 -2.4069 -0.3202
H -2.8463 -3.3844 -1.5984
H -2.4414 -3.6778 0.0933
H -1.8046 -1.5765 -2.8390
H -0.9754 -0.2542 -2.0326
H -3.8379 -0.7990 -1.8548
H -3.1067 0.5040 -2.4763

Rotational constants (GHz): 0.632, 0.198, 0.167

O=C(Oc1ccoc1)N1CCC[C@@H](OC(F)(F)F)CC1, C12H14F3NO4

34
C12H14F3NO4
O -0.5943 -2.7646 -0.6378
C -0.0884 -1.8671 -0.0047
O 1.2567 -1.7491 0.1968
C 2.0916 -2.7034 -0.3267
C 3.5031 -2.5911 -0.1436
C 4.0283 -3.6715 -0.7668
O 3.0541 -4.4337 -1.3154
C 1.8575 -3.8342 -1.0431
N -0.7457 -0.8473 0.5952
C -2.1885 -0.7668 0.4133
C -2.6604 0.6496 0.1033
C -1.7943 1.3876 -0.9190
C -0.6100 2.1322 -0.3160
O -1.1505 3.0206 0.7081
C -0.8604 4.3114 0.5563
F -1.3931 4.9863 1.5599
F 0.4597 4.5506 0.5463
F -1.3401 4.8180 -0.5887
C 0.4711 1.2843 0.3290
C -0.0503 0.2246 1.2925
H 4.0291 -1.8143 0.3810
H 5.0344 -4.0220 -0.8997
H 0.9760 -4.3149 -1.4100
H -2.4319 -1.4366 -0.4072
H -2.6988 -1.1391 1.3051
H -3.6788 0.5702 -0.2771
H -2.7265 1.2459 1.0129
H -1.4183 0.6935 -1.6748
H -2.4025 2.1286 -1.4379
H -0.1548 2.7494 -1.0900
H 1.1575 1.9521 0.8510
H 1.0393 0.7846 -0.4575
H -0.7458 0.6631 2.0073
H 0.7752 -0.1968 1.8580

Rotational constants (GHz): 0.769, 0.144, 0.129

C#Cc1cccc(NC(=O)[C@@H](O)B(O)O)c1, C10H10BNO4

26
C10H10BNO4
C 2.2971 -4.8644 -0.1414
C 2.1585 -3.7041 0.1605
C 1.9940 -2.3273 0.5150
C 2.8373 -1.7295 1.4566
C 2.6546 -0.3939 1.7810
C 1.6513 0.3678 1.1904
C 0.8128 -0.2301 0.2482
N -0.2273 0.4561 -0.3977
C -0.5428 1.7816 -0.3219
O 0.0303 2.6095 0.3555
C -1.7551 2.1600 -1.1630
O -1.9879 1.2591 -2.2582
B -3.0969 2.1687 -0.2948
O -4.1943 1.5292 -0.7692
O -3.1168 2.8164 0.8901
C 0.9863 -1.5731 -0.0838
H 2.4202 -5.8853 -0.4050
H 3.6182 -2.3135 1.9200
H 3.3027 0.0715 2.5098
H 1.5132 1.4044 1.4462
H -0.7895 -0.0740 -1.0440
H -1.5608 3.1730 -1.5216
H -1.3668 1.4572 -2.9615
H -4.0021 1.1212 -1.6191
H -3.9731 2.7616 1.3198
H 0.3369 -2.0419 -0.8119

Rotational constants (GHz): 1.065, 0.243, 0.216